**Reaction thermochemistry, calculated (gas phase, 298.15 K, from a machine-learned potential, ±3 kJ/mol)**

| reaction | type | ΔH (kJ/mol) |
| --- | --- | --- |
| C=CCOC(=O)NC[N+](=O)[O-] + BrBr (bromine) -> O=C(NC[N+](=O)[O-])OCC(Br)CBr | addition of bromine to the C=C bond | -123.2 |
| C=CCOC(=O)NC[N+](=O)[O-] + Cl (hydrogen chloride) -> O=C(NC[N+](=O)[O-])OCCCCl | addition of hydrogen chloride to the C=C bond | -70.9 |
| C=CCOC(=O)NC[N+](=O)[O-] + [H][H] (hydrogen) -> CCCOC(=O)NC[N+](=O)[O-] | hydrogenation of the C=C bond | -133.2 |
| C=CCOC(=O)NC[N+](=O)[O-] + 3 [H][H] (hydrogen) -> C=CCOC(=O)NCN + 2 O (water) | reduction of the nitro group with hydrogen | -443.1 |
| C=CCOC(=O)NC[N+](=O)[O-] + Br (hydrogen bromide) -> CC(Br)COC(=O)NC[N+](=O)[O-] | addition of hydrogen bromide to the C=C bond | -83.1 |
| C=CCOC(=O)NC[N+](=O)[O-] + ClCl (chlorine) -> C=CCOC(=O)NC(Cl)[N+](=O)[O-] + Cl (hydrogen chloride) | chlorination of a saturated carbon | -96.1 |
| C=CCOC(=O)NC[N+](=O)[O-] + O (water) -> CC(O)COC(=O)NC[N+](=O)[O-] | addition of water to the C=C bond | -54.8 |
| C=CCOC(=O)NC[N+](=O)[O-] + O (water) -> C=CCO (allyl alcohol) + O=C(O)NC[N+](=O)[O-] | hydrolysis of the C(=O)-O bond | 16.7 |
| CC(=O)CNC(=O)OCBr + C (methane) -> CC=O (acetaldehyde) + CCNC(=O)OCBr | exchange of groups with methane | 40.3 |
| CC(=O)CNC(=O)OCBr + O (water) -> CC(=O)CNC(=O)O + OCBr | hydrolysis of the C(=O)-O bond | -3.5 |
| CC(=O)CNC(=O)OCBr + Cl (hydrogen chloride) -> CC(=O)CNC(=O)OCCl + Br (hydrogen bromide) | exchange of bromine for chlorine | 7.6 |
| CC(=O)CNC(=O)OCBr + CN (methylamine) -> CN=C(C)CNC(=O)OCBr + O (water) | imine formation with methylamine | -5.3 |
| CC(=O)CNC(=O)OCBr + [H][H] (hydrogen) -> CC(O)CNC(=O)OCBr | hydrogenation of the C=O bond | -56.4 |
| CC(=O)CNC(=O)OCBr + O (water) -> CC(O)(O)CNC(=O)OCBr | hydration of the carbonyl group | -27.0 |
| CC(=O)CNC(=O)OCBr + N (ammonia) -> CC(=O)CNC(=O)OCN + Br (hydrogen bromide) | exchange of bromine for amino | -18.9 |
| CC(=O)CNC(=O)OCBr + C#N (hydrogen cyanide) -> CC(O)(C#N)CNC(=O)OCBr | addition of hydrogen cyanide to the carbonyl group | -45.7 |
| CC(=O)CNC(=O)OCC(=O)O + O (water) -> CC(=O)CNC(=O)O + O=C(O)CO | hydrolysis of the C(=O)-O bond | 3.6 |
| CC(=O)CNC(=O)OCC(=O)O + CO (methanol) -> COC(C)(O)CNC(=O)OCC(=O)O | addition of methanol to the carbonyl group | -48.9 |
| CC(=O)CNC(=O)OCC(=O)O + O (water) -> CC(O)(O)CNC(=O)OCC(=O)O | hydration of the carbonyl group | -25.0 |
| CC(=O)CNC(=O)OCC(=O)O + C (methane) -> CC (ethane) + O=CCNC(=O)OCC(=O)O | exchange of groups with methane | 44.3 |
| CC(=O)CNC(=O)OCC(=O)O + ClCl (chlorine) -> CC(=O)CNC(=O)OC(Cl)C(=O)O + Cl (hydrogen chloride) | chlorination of a saturated carbon | -102.9 |
| CC(=O)CNC(=O)OCC(=O)O + NO (hydroxylamine) -> CC(CNC(=O)OCC(=O)O)=NO + O (water) | oxime formation | -43.4 |
| CC(=O)CNC(=O)OCC(=O)O + ClCl (chlorine) -> O=C(O)COC(=O)NCC(=O)CCl + Cl (hydrogen chloride) | chlorination of a saturated carbon | -104.9 |
| CC(=O)CNC(=O)OCC(=O)O + CO (methanol) -> COC(=O)COC(=O)NCC(C)=O + O (water) | esterification with methanol | -18.6 |
| CC(=O)CNC(=O)OCC(C)(C)C + O (water) -> CC(=O)CNC(=O)O + CC(C)(C)CO | hydrolysis of the C(=O)-O bond | 17.2 |
| CC(=O)CNC(=O)OCC(C)(C)C + O (water) -> CC(=O)CN + CC(C)(C)COC(=O)O | hydrolysis of the C(=O)-N bond | 35.8 |
| CC(=O)CNC(=O)OCC(C)(C)C + ClCl (chlorine) -> CC(=O)C(Cl)NC(=O)OCC(C)(C)C + Cl (hydrogen chloride) | chlorination of a saturated carbon | -121.8 |
| CC(=O)CNC(=O)OCC(C)(C)C + ClCl (chlorine) -> CC(C)(C)COC(=O)NCC(=O)CCl + Cl (hydrogen chloride) | chlorination of a saturated carbon | -99.7 |
| CC(=O)CNC(=O)OCC(C)(C)C + [H][H] (hydrogen) -> CC(O)CNC(=O)OCC(C)(C)C | hydrogenation of the C=O bond | -62.1 |
| CC(=O)CNC(=O)OCC(C)(C)C + C (methane) -> CC(C)=O (acetone) + CNC(=O)OCC(C)(C)C | exchange of groups with methane | 20.6 |
| CC(=O)CNC(=O)OCC(C)(C)C + O (water) -> CC(C)(C)COC(=O)NCC(C)(O)O | hydration of the carbonyl group | -29.4 |
| CC(=O)CNC(=O)OCC(C)(C)C + C (methane) -> CC(C)C (isobutane) + CCOC(=O)NCC(C)=O | exchange of groups with methane | 21.7 |